Bonds broken and formed (calculated, isolated molecules, 298.15 K, bond dissociation enthalpies in kcal/mol, ±0.6 kcal/mol)

C#CCC=COCC(=C)CC(C)=O + CCl -> C + C#CCC=COCC(=C)C(Cl)C(C)=O
Broken: H-C in C#CCC=COCC(=C)CC(C)=O 83.3, C-Cl in CCl 83.6
Formed: H-C in C 104.7, C-Cl in C#CCC=COCC(=C)C(Cl)C(C)=O 64.6
ΔH = 166.9 - 169.3 = -2.4 kcal/mol

C=C(Br)COC=Cc1ccc(C#N)cc1 + F -> C=C(Br)CF + N#Cc1ccc(C=CO)cc1
Broken: C-O in C=C(Br)COC=Cc1ccc(C#N)cc1 44.6, F-H in F 136.3
Formed: C-F in C=C(Br)CF 98.2, O-H in N#Cc1ccc(C=CO)cc1 77.9
ΔH = 180.9 - 176.1 = 4.8 kcal/mol

C=C(C)C(=C)COC=CC(=O)OC + O -> C=C(O)COC=CC(=O)OC + C=CC
Broken: C-C in C=C(C)C(=C)COC=CC(=O)OC 111.4, O-H in O 118.6
Formed: C-O in C=C(O)COC=CC(=O)OC 110.0, C-H in C=CC 107.6
ΔH = 230.0 - 217.6 = 12.4 kcal/mol